**Computed electron affinities of radicals (gas phase, 298.15 K, ±0.4 kcal/mol)**

radical: anion | electron affinity (kcal/mol)
CC(C)(C)[CH]S(C)(=O)=O: CC(C)(C)[CH-]S(C)(=O)=O | 46.4
[CH2]S(=O)(=O)CC(C)(C)C: [CH2-]S(=O)(=O)CC(C)(C)C | 51.3
[NH]CCC1CC1: [NH-]CCC1CC1 | 16.5
[C]#CC(=N)CCl: [C-]#CC(=N)CCl | 86.7